Bond dissociation enthalpies of NCC(O)(O)c1ccc(Cl)cc1, computed (isolated molecules, 298.15 K, some bonds left out, machine-learned potential, ±2 kJ/mol)

bond: radicals formed; bond dissociation enthalpy (kJ/mol)
- C-N: [NH2] + [CH2]C(O)(O)c1ccc(Cl)cc1; 383
- C-C: [CH2]N + O[C](O)c1ccc(Cl)cc1; 318
- C-O: NC[C](O)c1ccc(Cl)cc1 + [OH]; 392
- C-C: NC[C](O)O + Clc1cc[c]cc1; 428
- C-Cl: NCC(O)(O)c1cc[c]cc1 + [Cl]; 407
- N-H: [NH]CC(O)(O)c1ccc(Cl)cc1 + [H]; 428
- C-H: N[CH]C(O)(O)c1ccc(Cl)cc1 + [H]; 399
- C-H: NCC(O)(O)c1[c]cc(Cl)cc1 + [H]; 475
- C-H: NCC(O)(O)c1c[c]c(Cl)cc1 + [H]; 478